Distorted molecules, computed positions (pm) and forces (nN, ±0.014). Atoms in the order of the SMILES, hydrogens last

COC(=O)CC(OC)(OC)C(C)C

Energy above the relaxed shape: 933 zJ

Positions:
C1 -53.3 -135.7 -370.2
O2 31.0 -126.8 -239.4
C3 -56.1 -140.2 -143.5
O4 -176.8 -152.6 -141.7
C5 37.2 -130.4 -1.1
C6 2.7 3.3 88.4
O7 -117.5 12.9 128.3
C8 -183.3 -99.4 172.9
O9 96.7 -46.7 188.2
C10 86.5 52.8 307.2
C11 50.7 126.0 18.0
C12 -23.5 181.1 -93.2
C13 208.3 125.3 -19.3
H14 12.8 -129.2 -440.8
H15 -125.4 -35.7 -367.5
H16 -106.8 -227.9 -377.9
H17 134.6 -124.2 -33.8
H18 2.6 -212.9 63.7
H19 -210.0 -165.9 106.4
H20 -275.8 -58.3 237.2
H21 -131.1 -140.1 249.3
H22 136.8 10.6 392.3
H23 160.3 138.3 277.1
H24 -9.1 96.1 331.2
H25 37.7 211.6 104.2
H26 -22.3 121.0 -184.0
H27 -7.9 267.5 -110.9
H28 -156.9 173.5 -85.8
H29 271.7 105.0 69.7
H30 217.6 69.7 -105.3
H31 241.3 233.7 -45.5

Forces:
C1 -5.367 5.213 7.405
O2 -3.855 -1.108 -5.968
C3 2.170 0.525 9.419
O4 1.613 -0.012 -1.618
C5 -9.086 1.372 -2.604
C6 9.182 -7.648 -5.666
O7 -6.119 3.247 0.712
C8 -4.512 7.256 7.551
O9 -2.362 5.582 5.557
C10 5.693 1.004 -3.710
C11 3.895 5.153 6.172
C12 -12.641 -17.939 0.127
C13 -2.146 5.692 4.087
H14 6.053 0.926 -6.336
H15 2.788 -4.710 -0.328
H16 -0.737 -0.486 0.769
H17 3.373 -0.626 -0.219
H18 1.401 0.289 -0.977
H19 -2.279 -4.807 -6.019
H20 2.446 -1.361 -3.143
H21 3.320 -2.847 3.432
H22 -0.403 -1.152 0.436
H23 -2.460 -1.868 0.831
H24 -0.817 -0.651 -0.504
H25 0.743 -2.886 -2.769
H26 1.283 0.038 -0.311
H27 3.639 17.572 -3.584
H28 6.035 0.542 0.897
H29 -0.753 -1.103 -1.430
H30 1.340 -2.609 -2.542
H31 -1.434 -2.602 0.331

Bond to hydrogen, length, relaxed length, force on H away from its neighbour:
C1–H14 96.9 108.4 8.805
C1–H15 123.3 108.7 -5.457
C1–H16 106.9 108.7 0.733
C5–H17 102.9 108.6 3.224
C5–H18 110.5 108.9 -1.228
C8–H19 97.8 108.8 7.987
C8–H20 119.9 108.6 -4.039
C8–H21 101.1 109.0 5.455
C10–H22 107.5 108.6 0.609
C10–H23 116.9 109.2 -3.134
C10–H24 107.7 109.0 0.351
C11–H25 122.2 109.1 -4.055
C12–H26 108.9 108.9 0.252
C12–H27 89.6 109.0 18.293
C12–H28 133.8 108.7 -5.997
C13–H29 111.1 108.9 -1.373
C13–H30 102.8 109.0 3.658
C13–H31 116.3 109.0 -2.907

COc1ccc(C2=C[C@H](CCO)C2)cc1

Energy above the relaxed shape: 78 zJ

Positions:
C1 -213.1 -127.3 489.6
O2 -267.3 -61.7 381.7
C3 -196.0 -56.5 264.5
C4 -70.6 -121.1 249.3
C5 -3.1 -110.4 130.1
C6 -59.1 -40.6 23.2
C7 14.6 -29.5 -106.8
C8 132.9 -70.6 -154.4
C9 114.0 -14.4 -290.0
C10 212.2 93.0 -338.8
C11 235.1 203.9 -239.1
O12 316.5 162.9 -129.1
C13 -25.7 34.1 -235.7
C14 -178.2 19.1 36.9
C15 -248.5 12.4 156.9
H16 -114.0 -88.9 519.6
H17 -282.0 -118.2 573.2
H18 -199.7 -237.1 466.9
H19 -23.8 -172.6 331.8
H20 94.7 -157.6 117.6
H21 212.1 -127.3 -111.1
H22 103.1 -91.8 -366.6
H23 301.8 48.3 -362.9
H24 165.0 141.5 -428.8
H25 292.0 282.1 -287.0
H26 145.9 251.1 -202.5
H27 268.8 102.0 -79.8
H28 -42.5 140.7 -231.8
H29 -113.8 -17.4 -286.5
H30 -224.7 74.1 -46.7
H31 -342.1 61.2 176.4

Forces:
C1 1.774 -2.936 1.025
O2 -0.854 1.711 -2.323
C3 1.658 -1.483 0.781
C4 -0.685 0.608 0.824
C5 0.654 -0.457 -0.229
C6 4.462 -1.231 -2.868
C7 -1.016 -0.310 2.285
C8 0.179 -0.574 1.262
C9 -0.322 0.845 -1.198
C10 -5.388 1.921 0.038
C11 1.873 -0.256 0.466
O12 1.986 2.680 -2.229
C13 -1.821 -1.370 -1.778
C14 -4.402 2.241 -0.103
C15 -0.359 0.059 1.027
H16 -0.617 0.090 -0.209
H17 -0.040 0.173 -0.187
H18 -0.222 1.486 0.444
H19 -0.143 -0.139 0.025
H20 -0.545 0.226 0.162
H21 0.810 -0.557 0.348
H22 -0.004 0.134 -0.073
H23 3.326 -1.318 -1.128
H24 0.990 -0.882 0.846
H25 0.339 0.405 -0.283
H26 -1.196 0.023 0.188
H27 -2.148 -2.594 2.142
H28 -0.073 0.511 -0.264
H29 1.591 1.189 0.905
H30 0.648 -0.514 0.730
H31 -0.448 0.317 -0.625

Bond to hydrogen, length, relaxed length, force on H away from its neighbour:
C1–H16 110.4 109.1 -0.579
C1–H17 108.7 108.5 -0.104
C1–H18 112.9 109.1 -1.561
C4–H19 107.9 107.8 0.023
C5–H20 109.3 108.2 -0.604
C8–H21 106.6 108.2 1.039
C9–H22 109.4 109.3 -0.043
C10–H23 103.0 109.2 3.730
C10–H24 112.6 109.4 -1.471
C11–H25 107.9 108.8 0.598
C11–H26 107.4 109.3 1.068
O12–H27 91.7 95.9 3.990
C13–H28 108.0 109.0 0.506
C13–H29 114.0 109.1 -2.170
C14–H30 110.3 108.2 -1.082
C15–H31 107.3 108.0 0.421

C=C[C@H](OC(=O)CCO)C(=C)C

Energy above the relaxed shape: 69 zJ

Positions:
C1 -212.5 39.2 -132.7
C2 -212.8 1.8 -4.6
C3 -91.3 -37.9 71.3
O4 30.5 -18.8 -8.9
C5 85.0 101.4 -4.8
O6 45.9 187.6 67.3
C7 201.4 113.0 -93.2
C8 276.3 239.1 -76.5
O9 202.5 351.7 -110.9
C10 -93.5 -185.4 112.9
C11 -108.6 -214.5 239.0
C12 -81.9 -283.2 1.1
H13 -307.1 72.0 -176.3
H14 -127.8 43.9 -192.0
H15 -306.7 -10.0 56.7
H16 -79.6 23.1 162.6
H17 265.8 25.2 -75.3
H18 167.8 101.9 -197.2
H19 364.5 243.4 -142.3
H20 311.4 249.1 26.8
H21 125.7 354.7 -44.6
H22 -111.9 -322.2 271.5
H23 -110.6 -143.0 315.0
H24 15.3 -279.1 -50.6
H25 -161.8 -268.8 -71.2
H26 -92.0 -385.0 43.0

Forces:
C1 -3.841 0.348 1.908
C2 -1.105 -0.453 0.668
C3 1.653 -0.570 1.080
O4 -1.604 -1.748 -0.047
C5 0.031 -0.978 0.193
O6 -0.907 2.707 1.587
C7 1.010 -2.326 -2.040
C8 2.241 1.240 0.407
O9 -3.875 1.235 1.976
C10 0.550 2.467 -3.370
C11 0.072 -4.839 1.745
C12 0.212 -1.749 0.520
H13 0.536 -0.403 -0.068
H14 2.485 0.162 -1.363
H15 1.605 0.635 -1.446
H16 -0.297 -0.243 -0.776
H17 -0.230 0.466 -0.013
H18 -0.045 0.110 0.295
H19 -0.395 -0.540 0.434
H20 0.165 -0.267 -0.007
H21 2.584 -0.017 -2.333
H22 -0.060 1.995 -0.556
H23 -0.242 1.722 1.544
H24 -0.676 0.368 0.333
H25 0.094 0.103 -0.224
H26 0.042 0.577 -0.450

Bond to hydrogen, length, relaxed length, force on H away from its neighbour:
C1–H13 109.2 108.0 -0.558
C1–H14 103.5 108.0 2.822
C2–H15 112.8 108.4 -2.189
C3–H16 110.4 108.9 -0.807
C7–H17 110.3 109.0 -0.507
C7–H18 109.9 109.1 -0.277
C8–H19 110.1 108.9 -0.597
C8–H20 109.6 109.3 0.022
O9–H21 101.5 96.2 -3.479
C11–H22 112.5 108.1 -2.068
C11–H23 104.4 108.2 2.309
C12–H24 110.2 108.9 -0.739
C12–H25 108.7 109.1 0.094
C12–H26 110.5 108.8 -0.706